Distorted molecules, calculated positions (Å) and forces (eV/Å, ±0.009). Atoms in the order of the SMILES, hydrogens last

COCOC(=S)Cc1ccc([N+](=O)[O-])cc1:

Energy above the relaxed shape: 5.554 eV

C1: at (-2.685, -0.294, 1.890); force (7.270, 1.896, 1.123)
O2: at (-1.815, -0.313, 3.317); force (0.196, 1.589, -3.124)
C3: at (-0.630, 0.527, 3.187); force (-1.218, -6.479, 3.446)
O4: at (0.217, -0.126, 2.317); force (0.992, -3.684, -1.979)
C5: at (1.373, 0.321, 1.906); force (0.791, 3.068, 0.802)
S6: at (1.776, 1.847, 2.441); force (0.819, -0.440, -0.432)
C7: at (2.164, -0.420, 0.841); force (-5.213, -2.496, 0.336)
C8: at (1.332, -0.285, -0.474); force (1.578, -4.057, 4.695)
C9: at (1.634, 0.749, -1.191); force (-4.554, 1.680, -7.773)
C10: at (0.870, 0.904, -2.459); force (5.116, 4.014, 1.100)
C11: at (0.040, -0.048, -2.867); force (-0.794, 3.831, -4.532)
N12: at (-0.718, 0.126, -4.065); force (-5.158, -0.193, -5.149)
O13: at (-1.650, -0.780, -4.393); force (3.566, 2.367, 1.784)
O14: at (-0.669, 1.150, -4.803); force (1.127, -1.648, 2.203)
C15: at (-0.276, -1.048, -2.190); force (-0.318, -11.060, 9.828)
C16: at (0.525, -1.326, -0.842); force (-2.257, 4.746, -6.365)
H17: at (-3.414, -0.769, 2.276); force (-5.254, -3.672, 1.791)
H18: at (-2.051, -0.767, 1.135); force (-0.456, -0.034, 0.293)
H19: at (-2.930, 0.698, 1.664); force (-0.138, 1.468, -0.269)
H20: at (-0.834, 1.363, 2.777); force (-1.583, 6.191, -2.223)
H21: at (-0.215, 0.538, 4.192); force (0.135, 0.412, -0.100)
H22: at (2.096, -1.508, 1.022); force (0.417, 0.435, 0.437)
H23: at (3.125, -0.138, 0.692); force (2.677, 1.254, 0.054)
H24: at (2.224, 1.515, -0.985); force (2.707, 2.880, 1.363)
H25: at (1.144, 1.763, -3.206); force (-0.739, -1.647, 1.725)
H26: at (-0.967, -1.977, -2.264); force (0.964, 2.416, -1.043)
H27: at (0.268, -2.128, -0.305); force (-0.670, -2.839, 2.010)

C[S@@](=O)C1COOC1:

Energy above the relaxed shape: 1.161 eV

C1: at (1.135, -1.126, -1.627); force (-5.018, 1.007, -2.251)
S2: at (1.368, 0.063, -0.403); force (2.113, 3.594, -0.252)
O3: at (1.981, 1.310, -1.151); force (-1.471, -2.522, 1.555)
C4: at (-0.370, 0.508, 0.038); force (2.485, -4.101, 1.903)
C5: at (-0.979, -0.756, 0.812); force (-0.839, 0.328, -1.550)
O6: at (-1.561, -0.203, 1.950); force (0.263, 0.622, 0.469)
O7: at (-0.496, 0.767, 2.280); force (-0.897, -1.137, 2.661)
C8: at (-0.381, 1.484, 1.152); force (1.087, 1.797, -1.734)
H9: at (0.413, -0.691, -2.489); force (1.764, -0.732, 1.806)
H10: at (1.967, -1.505, -2.072); force (2.772, -0.389, -0.970)
H11: at (0.602, -1.981, -1.268); force (-0.463, -0.528, 0.688)
H12: at (-0.802, 0.707, -0.854); force (-1.722, 1.035, -2.520)
H13: at (-1.783, -1.239, 0.248); force (0.018, 0.220, -0.026)
H14: at (-0.293, -1.535, 1.100); force (0.828, -0.016, -0.044)
H15: at (-1.191, 2.145, 0.909); force (-0.543, 0.745, 0.614)
H16: at (0.570, 2.025, 1.285); force (-0.375, 0.075, -0.348)